**Computed enthalpies of homolysis (gas phase, 298.15 K, ±0.5 kcal/mol)**

**CSSCN(C)C**

bond: radicals formed | enthalpy of homolysis (kcal/mol)
C-H: [CH2]SSCN(C)C + hydrogen atom, [H] | 94.9
C-H: [CH2]N(C)CSSC + hydrogen atom, [H] | 93.3
C-H: CSS[CH]N(C)C + hydrogen atom, [H] | 87.2
C-N: C[N]CSSC + methyl radical, [CH3] | 79.2
C-N: [CH2]SSC + C[N]C | 75.6
S-S: C[S] + CN(C)C[S] | 64.2
C-S: methyl radical, [CH3] + CN(C)CS[S] | 59.1
C-S: CS[S] + [CH2]N(C)C | 52.4

**CC(C)(C)N1CCC(C2CC2)CC1**

C-H: CC(C)(C)N1CCC(C2[CH]C2)CC1 + hydrogen atom, [H] | 108.7
C-H: CC(C)(C)N1CCC([C]2CC2)CC1 + hydrogen atom, [H] | 106.5
C-H: [CH2]C(C)(C)N1CCC(C2CC2)CC1 + hydrogen atom, [H] | 101.8
C-H: CC(C)(C)N1C[CH]C(C2CC2)CC1 + hydrogen atom, [H] | 100.5
C-C: CC(C)(C)N1CC[CH]CC1 + [CH]1CC1 | 98.6
C-H: CC(C)(C)N1CC[C](C2CC2)CC1 + hydrogen atom, [H] | 96.4
C-H: CC(C)(C)N1[CH]CC(C2CC2)CC1 + hydrogen atom, [H] | 92.3
C-C: methyl radical, [CH3] + C[C](C)N1CCC(C2CC2)CC1 | 80.8
C-N: tert-butyl radical, C[C](C)C + C1CC(C2CC2)CC[N]1 | 75.7

**NC(=O)c1cc(S)no1**

C-H: NC(=O)c1[c]c(S)no1 + hydrogen atom, [H] | 123.2
N-H: [NH]C(=O)c1cc(S)no1 + hydrogen atom, [H] | 115.4
C-C: N[C]=O + Sc1c[c]on1 | 106.9
C-N: amino radical, [NH2] + O=[C]c1cc(S)no1 | 103.3
C-S: NC(=O)c1c[c]no1 + sulfanyl radical, [SH] | 92.2
S-H: NC(=O)c1cc([S])no1 + hydrogen atom, [H] | 85.2